**Computed interaction energies (isolated molecules, molecules kept rigid in the shapes that they have in contact, zero with the same shapes far apart, ±0.4 kJ/mol)**

O=C=C[C@@H]1CO1 and CC=O (acetaldehyde), O···C

| distance (Å) | energy (kJ/mol) |
| --- | --- |
| 2.38 | -10.8 |
| 2.58 | -21.9 |
| 2.78 | -24.4 |
| 2.98 | -23.0 |
| 3.18 | -20.2 |
| 3.48 | -15.6 |
| 3.78 | -11.8 |
| 4.28 | -7.5 |
| 4.78 | -4.9 |
| 5.78 | -2.3 |
| 6.78 | -1.3 |
| 8.78 | -0.5 |

C[SiH2]C(C)C and Br (hydrogen bromide), Si···Br

| distance (Å) | energy (kJ/mol) |
| --- | --- |
| 3.89 | -5.2 |
| 4.09 | -9.5 |
| 4.29 | -10.5 |
| 4.49 | -9.9 |
| 4.69 | -8.7 |
| 4.99 | -6.6 |
| 5.29 | -4.8 |
| 5.79 | -2.8 |
| 6.29 | -1.7 |
| 7.29 | -0.7 |
| 8.29 | -0.3 |
| 10.29 | -0.1 |

N/C=C/CN and CCO (ethanol), N···H

| distance (Å) | energy (kJ/mol) |
| --- | --- |
| 1.53 | -14.8 |
| 1.73 | -32.7 |
| 1.93 | -36.5 |
| 2.13 | -34.4 |
| 2.33 | -30.1 |
| 2.63 | -23.2 |
| 2.93 | -17.3 |
| 3.43 | -10.6 |
| 3.93 | -6.7 |
| 4.93 | -3.1 |
| 5.93 | -1.5 |
| 7.93 | -0.6 |

CC=C=CS and COC=O (methyl formate), S···O

| distance (Å) | energy (kJ/mol) |
| --- | --- |
| 3.16 | -10.5 |
| 3.36 | -17.9 |
| 3.56 | -19.6 |
| 3.76 | -18.5 |
| 3.96 | -16.4 |
| 4.26 | -12.8 |
| 4.56 | -9.6 |
| 5.06 | -5.8 |
| 5.56 | -3.5 |
| 6.56 | -1.3 |
| 7.56 | -0.6 |
| 9.56 | -0.1 |

FC(F)(F)C[SiH3] and c1cc[nH]c1 (pyrrole), Si···C

| distance (Å) | energy (kJ/mol) |
| --- | --- |
| 3.44 | -14.3 |
| 3.64 | -24.0 |
| 3.84 | -26.2 |
| 4.04 | -24.9 |
| 4.24 | -22.2 |
| 4.54 | -17.6 |
| 4.84 | -13.6 |
| 5.34 | -8.7 |
| 5.84 | -5.7 |
| 6.84 | -2.7 |
| 7.84 | -1.4 |
| 9.84 | -0.5 |

CO[SiH2]Br and C#C (acetylene), O···C

| distance (Å) | energy (kJ/mol) |
| --- | --- |
| 2.80 | -3.2 |
| 3.00 | -10.6 |
| 3.20 | -12.1 |
| 3.40 | -11.3 |
| 3.60 | -9.7 |
| 3.90 | -7.2 |
| 4.20 | -5.2 |
| 4.70 | -3.0 |
| 5.20 | -1.8 |
| 6.20 | -0.7 |
| 7.20 | -0.3 |
| 9.20 | -0.1 |